# Conformers (calculated, gas phase, atoms numbered as in the SMILES, hydrogens last, ±0.4 kJ/mol)

## COc1ccc(CNC(C)=O)cc1

conformer  shape                                                                      ΔE (kJ/mol)
1          C1-O2-C3-C4 -180°; C5-C6-C7-N8 -72°; C6-C7-N8-C9 92°; C7-N8-C9-C10 -175°   0.0
2          C1-O2-C3-C4 -179°; C5-C6-C7-N8 -100°; C6-C7-N8-C9 -88°; C7-N8-C9-C10 173°  0.0
3          C1-O2-C3-C4 179°; C5-C6-C7-N8 70°; C6-C7-N8-C9 -92°; C7-N8-C9-C10 174°     0.1
4          C1-O2-C3-C4 -180°; C5-C6-C7-N8 -80°; C6-C7-N8-C9 173°; C7-N8-C9-C10 178°   2.5
5          C1-O2-C3-C4 0°; C5-C6-C7-N8 -87°; C6-C7-N8-C9 169°; C7-N8-C9-C10 -178°     2.9

## CP(C)(=O)CC(=O)NCCO

conformer  shape                                                                                                                                                         ΔE (kJ/mol)
1          C1-P2-C5-C6 70°; P2-C5-C6-O7 -92°; C5-C6-N8-C9 -159°; C6-N8-C9-C10 79°; N8-C9-C10-O11 58°; hydrogen bond O11-H···O4 1.88 Å                                    0.0
2          C1-P2-C5-C6 66°; P2-C5-C6-O7 -135°; C5-C6-N8-C9 177°; C6-N8-C9-C10 70°; N8-C9-C10-O11 -82°; hydrogen bond N8-H···O4 2.00 Å; hydrogen bond O11-H···O7 1.86 Å   9.8
3          C1-P2-C5-C6 67°; P2-C5-C6-O7 -134°; C5-C6-N8-C9 -175°; C6-N8-C9-C10 -66°; N8-C9-C10-O11 85°; hydrogen bond N8-H···O4 2.01 Å; hydrogen bond O11-H···O7 1.85 Å  10.8
4          C1-P2-C5-C6 -177°; P2-C5-C6-O7 130°; C5-C6-N8-C9 175°; C6-N8-C9-C10 84°; N8-C9-C10-O11 62°; hydrogen bond N8-H···O4 2.02 Å                                    17.3

## CP(C)(=O)CC(=O)NC[N+](=O)[O-]

conformer  shape                                                                                                                         ΔE (kJ/mol)
1          C1-P2-C5-C6 -179°; P2-C5-C6-O7 134°; C5-C6-N8-C9 173°; C6-N8-C9-N10 -76°; N8-C9-N10-O11 179°; hydrogen bond N8-H···O4 1.94 Å  0.0
2          C1-P2-C5-C6 -68°; P2-C5-C6-O7 141°; C5-C6-N8-C9 -169°; C6-N8-C9-N10 81°; N8-C9-N10-O11 180°; hydrogen bond N8-H···O4 1.99 Å   8.6
3          C1-P2-C5-C6 -57°; P2-C5-C6-O7 -73°; C5-C6-N8-C9 -176°; C6-N8-C9-N10 79°; N8-C9-N10-O11 8°                                     21.9

## CP(C)CC(=O)NCC1CCC1

conformer  shape                                                                                      ΔE (kJ/mol)
1          C1-P2-C4-C5 63°; P2-C4-C5-O6 -118°; C4-C5-N7-C8 -169°; C5-N7-C8-C9 79°; N7-C8-C9-C10 65°   0.0
2          C1-P2-C4-C5 -59°; P2-C4-C5-O6 75°; C4-C5-N7-C8 175°; C5-N7-C8-C9 -83°; N7-C8-C9-C10 -69°   0.1
3          C1-P2-C4-C5 70°; P2-C4-C5-O6 -122°; C4-C5-N7-C8 -176°; C5-N7-C8-C9 98°; N7-C8-C9-C10 -66°  0.8
4          C1-P2-C4-C5 42°; P2-C4-C5-O6 75°; C4-C5-N7-C8 -179°; C5-N7-C8-C9 99°; N7-C8-C9-C10 -64°    2.5
5          C1-P2-C4-C5 -172°; P2-C4-C5-O6 136°; C4-C5-N7-C8 -177°; C5-N7-C8-C9 84°; N7-C8-C9-C10 68°  2.8

## CP(C)CC(=O)NCC=O

conformer  shape                                                                                     ΔE (kJ/mol)
1          C1-P2-C4-C5 -62°; P2-C4-C5-O6 77°; C4-C5-N7-C8 172°; C5-N7-C8-C9 -164°; N7-C8-C9-O10 0°   0.0
2          C1-P2-C4-C5 172°; P2-C4-C5-O6 -129°; C4-C5-N7-C8 -170°; C5-N7-C8-C9 74°; N7-C8-C9-O10 6°  1.9
3          C1-P2-C4-C5 -75°; P2-C4-C5-O6 82°; C4-C5-N7-C8 175°; C5-N7-C8-C9 -177°; N7-C8-C9-O10 1°   2.0
4          C1-P2-C4-C5 70°; P2-C4-C5-O6 -93°; C4-C5-N7-C8 -174°; C5-N7-C8-C9 173°; N7-C8-C9-O10 -1°  2.2
5          C1-P2-C4-C5 -67°; P2-C4-C5-O6 117°; C4-C5-N7-C8 176°; C5-N7-C8-C9 -172°; N7-C8-C9-O10 1°  2.7

## CP(C)CC(=O)NC[S@@](C)=O

conformer  shape                                                                                       ΔE (kJ/mol)
1          C1-P2-C4-C5 42°; P2-C4-C5-O6 76°; C4-C5-N7-C8 -174°; C5-N7-C8-S9 107°; N7-C8-S9-C10 -68°    0.0
2          C1-P2-C4-C5 -66°; P2-C4-C5-O6 118°; C4-C5-N7-C8 -176°; C5-N7-C8-S9 106°; N7-C8-S9-C10 -65°  2.4
3          C1-P2-C4-C5 -64°; P2-C4-C5-O6 74°; C4-C5-N7-C8 169°; C5-N7-C8-S9 -98°; N7-C8-S9-C10 -167°   3.0
4          C1-P2-C4-C5 -179°; P2-C4-C5-O6 89°; C4-C5-N7-C8 -173°; C5-N7-C8-S9 106°; N7-C8-S9-C10 -68°  6.6